Bond dissociation enthalpies of N#Cc1cccc(CCc2ccccc2)c1, computed (isolated molecules, 298.15 K, ±0.6 kcal/mol)

{"bond": "C-C", "radicals_formed": "[C]#N + [c]1cccc(CCc2ccccc2)c1", "bond_dissociation_enthalpy_kcal_per_mol": 134.2}
{"bond": "C-H", "radicals_formed": "N#Cc1[c]ccc(CCc2ccccc2)c1 + [H] (hydrogen atom)", "bond_dissociation_enthalpy_kcal_per_mol": 114.7}
{"bond": "C-H", "radicals_formed": "N#Cc1[c]c(CCc2ccccc2)ccc1 + [H] (hydrogen atom)", "bond_dissociation_enthalpy_kcal_per_mol": 114.3}
{"bond": "C-H", "radicals_formed": "N#Cc1c[c]cc(CCc2ccccc2)c1 + [H] (hydrogen atom)", "bond_dissociation_enthalpy_kcal_per_mol": 113.2}
{"bond": "C-H", "radicals_formed": "N#Cc1cccc(CCc2cc[c]cc2)c1 + [H] (hydrogen atom)", "bond_dissociation_enthalpy_kcal_per_mol": 113.0}
{"bond": "C-H", "radicals_formed": "N#Cc1cc[c]c(CCc2ccccc2)c1 + [H] (hydrogen atom)", "bond_dissociation_enthalpy_kcal_per_mol": 112.8}
{"bond": "C-H", "radicals_formed": "N#Cc1cccc(CCc2c[c]ccc2)c1 + [H] (hydrogen atom)", "bond_dissociation_enthalpy_kcal_per_mol": 112.6}
{"bond": "C-H", "radicals_formed": "N#Cc1cccc(CCc2[c]cccc2)c1 + [H] (hydrogen atom)", "bond_dissociation_enthalpy_kcal_per_mol": 112.4}
{"bond": "C-C", "radicals_formed": "N#Cc1c[c]ccc1 + [CH2]Cc1ccccc1", "bond_dissociation_enthalpy_kcal_per_mol": 105.4}
{"bond": "C-C", "radicals_formed": "[CH2]Cc1cccc(C#N)c1 + [c]1ccccc1 (phenyl radical)", "bond_dissociation_enthalpy_kcal_per_mol": 104.3}
{"bond": "C-H", "radicals_formed": "N#Cc1cccc([CH]Cc2ccccc2)c1 + [H] (hydrogen atom)", "bond_dissociation_enthalpy_kcal_per_mol": 89.6}
{"bond": "C-H", "radicals_formed": "N#Cc1cccc(C[CH]c2ccccc2)c1 + [H] (hydrogen atom)", "bond_dissociation_enthalpy_kcal_per_mol": 89.4}
{"bond": "C-C", "radicals_formed": "[CH2]c1cccc(C#N)c1 + [CH2]c1ccccc1 (benzyl radical)", "bond_dissociation_enthalpy_kcal_per_mol": 67.0}